**Electron affinities of radicals, computed (gas phase, 298.15 K, ±0.5 kcal/mol)**

radical: anion; electron affinity (kcal/mol)
C#Cc1cc(C[NH])ccn1: C#Cc1cc(C[NH-])ccn1; 31.6
C#Cc1cc(C([CH2])=O)ccn1: C#Cc1cc(C([CH2-])=O)ccn1; 57.6
[C]#Cc1cc(N(C)C)ccn1: [C-]#Cc1cc(N(C)C)ccn1; 73.8
[C]#Cc1cc(CC)ccn1: [C-]#Cc1cc(CC)ccn1; 76.4
[C]#Cc1cc(C)ccn1: [C-]#Cc1cc(C)ccn1; 76.4
[C]#Cc1cc(CN)ccn1: [C-]#Cc1cc(CN)ccn1; 78.0
[C]#Cc1cc(F)ccn1: [C-]#Cc1cc(F)ccn1; 82.4
[C]#Cc1cc(C(C)=O)ccn1: [C-]#Cc1cc(C(C)=O)ccn1; 83.2
[C]#Cc1cc(Cl)ccn1: [C-]#Cc1cc(Cl)ccn1; 83.3
[C]#Cc1cc(C=O)ccn1: [C-]#Cc1cc(C=O)ccn1; 85.5